## Computed interaction energies of [SH-] and CNC(C)=O, S···H (isolated molecules, molecules kept rigid in the shapes that they have in contact, zero with the same shapes far apart, ±0.4 kJ/mol)

distance (Å): interaction energy (kJ/mol)
1.79: -75.1
1.99: -96.5
2.19: -101.6
2.39: -98.6
2.59: -91.9
2.89: -80.0
3.19: -68.5
3.69: -52.7
4.19: -41.3
5.19: -26.6
6.19: -18.1
8.19: -10.7